**Calculated reaction enthalpies from bond strengths (gas phase, 298.15 K, bond dissociation enthalpies in kJ/mol, ±1.8 kJ/mol)**

NN1CC1 + OO → ON1CC1 + NO; broken N-N in NN1CC1 255.7, O-O in OO 209.5; formed N-O in ON1CC1 250.9, N-O in NO 265.9; ΔH 465.2 - 516.8 = -51.6 kJ/mol